# Enthalpies of isomers (computed, isolated molecules, 298.15 K)

## C7H10N2O (±0.5 kcal/mol)

{"isomer": "COc1cccnc1CN", "relative_enthalpy_kcal_per_mol": 26.6}
{"isomer": "CCc1ncc(OC)cn1", "relative_enthalpy_kcal_per_mol": 25.0}
{"isomer": "CCc1cnc(OC)cn1", "relative_enthalpy_kcal_per_mol": 21.0}
{"isomer": "CN(C)c1cccnc1O", "relative_enthalpy_kcal_per_mol": 20.2}
{"isomer": "CN(C)c1ncccc1O", "relative_enthalpy_kcal_per_mol": 19.9}
{"isomer": "NCc1cccnc1CO", "relative_enthalpy_kcal_per_mol": 18.1}
{"isomer": "CCc1ncc(CO)cn1", "relative_enthalpy_kcal_per_mol": 17.3}
{"isomer": "CCc1cnc(OC)nc1", "relative_enthalpy_kcal_per_mol": 16.7}
{"isomer": "CCc1cnc(CO)nc1", "relative_enthalpy_kcal_per_mol": 14.8}
{"isomer": "CC(C)c1ncc(O)cn1", "relative_enthalpy_kcal_per_mol": 13.2}
{"isomer": "CC(C)c1cnc(O)nc1", "relative_enthalpy_kcal_per_mol": 4.2}
{"isomer": "CC(C)c1nccc(O)n1", "relative_enthalpy_kcal_per_mol": 0.0}

## C10H10O2 (±0.2 kcal/mol)

{"isomer": "O=C/C=C\\[C@@H](O)c1ccccc1", "relative_enthalpy_kcal_per_mol": 2.4}
{"isomer": "O=C/C=C/[C@@H](O)c1ccccc1", "relative_enthalpy_kcal_per_mol": 0.0}

## C10H13NO2 (±0.6 kcal/mol)

{"isomer": "O=NOCCCCc1ccccc1", "relative_enthalpy_kcal_per_mol": 72.3}
{"isomer": "CC(=O)N/C=C/C=C/C=C/[C@@H]1CO1", "relative_enthalpy_kcal_per_mol": 60.4}
{"isomer": "COCC(=N)c1ccc(OC)cc1", "relative_enthalpy_kcal_per_mol": 42.6}
{"isomer": "Nc1ccc(C[C@@H](O)[C@@H]2CO2)cc1", "relative_enthalpy_kcal_per_mol": 38.7}
{"isomer": "CN(C)CC(=O)c1cccc(O)c1", "relative_enthalpy_kcal_per_mol": 26.7}
{"isomer": "COc1ccc(CC(=O)CN)cc1", "relative_enthalpy_kcal_per_mol": 26.5}
{"isomer": "C=C(C)[C@@H]1C(=O)NC(=O)[C@H]1C1CC1", "relative_enthalpy_kcal_per_mol": 20.9}
{"isomer": "CC(=O)Oc1cccc(N(C)C)c1", "relative_enthalpy_kcal_per_mol": 17.7}
{"isomer": "COCNC(=O)c1cccc(C)c1", "relative_enthalpy_kcal_per_mol": 11.5}
{"isomer": "COC(=O)[C@@H](N)Cc1ccccc1", "relative_enthalpy_kcal_per_mol": 8.2}
{"isomer": "Cc1cccc(C(=O)OCCN)c1", "relative_enthalpy_kcal_per_mol": 5.6}
{"isomer": "NC(=O)C[C@@H](CO)c1ccccc1", "relative_enthalpy_kcal_per_mol": 0.0}